Bond dissociation enthalpies, calculated (gas phase, 298.15 K, some bonds left out, from a machine-learned potential, ±0.5 kcal/mol)

O=C(O)C(=O)C(=O)OC(F)(F)F:

bond  radicals formed                                     bond dissociation enthalpy (kcal/mol)
C-F   O=C(O)C(=O)C(=O)O[C](F)F + [F] (fluorine atom)      127.1
C-O   O=[C]C(=O)C(=O)OC(F)(F)F + [OH] (hydroxyl radical)  97.6
C-O   O=[C]C(=O)C(=O)O + [O]C(F)(F)F                      88.1
C-C   O=[C]O + O=[C]C(=O)OC(F)(F)F                        75.7
C-C   O=[C]C(=O)O + O=[C]OC(F)(F)F                        74.4

Cc1ccc2nc(C(C)C)[nH]c2c1:

bond  radicals formed                                     bond dissociation enthalpy (kcal/mol)
C-H   Cc1c[c]c2nc(C(C)C)[nH]c2c1 + [H] (hydrogen atom)    114.2
C-H   Cc1[c]c2[nH]c(C(C)C)nc2cc1 + [H] (hydrogen atom)    113.3
C-H   Cc1[c]cc2nc(C(C)C)[nH]c2c1 + [H] (hydrogen atom)    112.8
C-C   Cc1ccc2n[c][nH]c2c1 + C[CH]C (isopropyl radical)    107.2
C-C   [CH3] (methyl radical) + CC(C)c1nc2cc[c]cc2[nH]1    103.2
C-H   [CH2]C(C)c1nc2ccc(C)cc2[nH]1 + [H] (hydrogen atom)  101.5
N-H   Cc1ccc2c(c1)[N]C(C(C)C)=N2 + [H] (hydrogen atom)    97.6
C-H   [CH2]c1ccc2nc(C(C)C)[nH]c2c1 + [H] (hydrogen atom)  88.9
C-H   C[C](C)c1nc2ccc(C)cc2[nH]1 + [H] (hydrogen atom)    84.9
C-C   C[CH]c1nc2ccc(C)cc2[nH]1 + [CH3] (methyl radical)   76.1

COc1c(F)coc1F:

bond  radicals formed                          bond dissociation enthalpy (kcal/mol)
C-F   COc1[c]occ1F + [F] (fluorine atom)       127.9
C-F   COc1[c]coc1F + [F] (fluorine atom)       126.1
C-H   COc1c(F)[c]oc1F + [H] (hydrogen atom)    122.6
C-O   C[O] (methoxy radical) + Fc1[c]c(F)oc1   103.1
C-H   [CH2]Oc1c(F)coc1F + [H] (hydrogen atom)  98.6
C-O   [CH3] (methyl radical) + [O]c1c(F)coc1F  57.3

CC(C)(C)c1ccc(O)nn1:

bond  radicals formed                                bond dissociation enthalpy (kcal/mol)
C-O   CC(C)(C)c1cc[c]nn1 + [OH] (hydroxyl radical)   115.4
C-H   CC(C)(C)c1c[c]c(O)nn1 + [H] (hydrogen atom)    112.5
C-H   CC(C)(C)c1[c]cc(O)nn1 + [H] (hydrogen atom)    110.5
C-H   [CH2]C(C)(C)c1ccc(O)nn1 + [H] (hydrogen atom)  102.0
C-C   C[C](C)C (tert-butyl radical) + Oc1cc[c]nn1    98.0
O-H   CC(C)(C)c1ccc([O])nn1 + [H] (hydrogen atom)    97.9
C-C   [CH3] (methyl radical) + C[C](C)c1ccc(O)nn1    82.3

C=CC=C(C(=O)Cl)N(C)C:

bond  radicals formed                                 bond dissociation enthalpy (kcal/mol)
C-C   [CH]=C (vinyl radical) + [CH]=C(C(=O)Cl)N(C)C   116.1
C-H   [CH]=CC=C(C(=O)Cl)N(C)C + [H] (hydrogen atom)   111.7
C-H   C=C[C]=C(C(=O)Cl)N(C)C + [H] (hydrogen atom)    103.8
C-H   C=[C]C=C(C(=O)Cl)N(C)C + [H] (hydrogen atom)    94.0
C-N   C=CC=[C]C(=O)Cl + C[N]C                         92.4
C-H   [CH2]N(C)C(=CC=C)C(=O)Cl + [H] (hydrogen atom)  91.7
C-C   C=CC=[C]N(C)C + O=[C]Cl                         89.6
C-Cl  C=CC=C([C]=O)N(C)C + [Cl] (chlorine atom)       82.1
C-N   C=CC=C([N]C)C(=O)Cl + [CH3] (methyl radical)    65.0

CSCc1cccc(B(O)O)c1:

bond  radicals formed                               bond dissociation enthalpy (kcal/mol)
B-O   CSCc1cccc([B]O)c1 + [OH] (hydroxyl radical)   148.4
C-B   CSCc1c[c]ccc1 + O[B]O                         117.5
O-H   CSCc1cccc(B([O])O)c1 + [H] (hydrogen atom)    115.1
C-H   CSCc1[c]ccc(B(O)O)c1 + [H] (hydrogen atom)    112.5
C-H   CSCc1c[c]cc(B(O)O)c1 + [H] (hydrogen atom)    112.4
C-H   CSCc1[c]c(B(O)O)ccc1 + [H] (hydrogen atom)    110.5
C-H   CSCc1cc[c]c(B(O)O)c1 + [H] (hydrogen atom)    110.5
C-C   [CH2]SC + OB(O)c1c[c]ccc1                     95.9
C-H   [CH2]SCc1cccc(B(O)O)c1 + [H] (hydrogen atom)  94.3
C-H   CS[CH]c1cccc(B(O)O)c1 + [H] (hydrogen atom)   83.9
C-S   [CH3] (methyl radical) + OB(O)c1cccc(C[S])c1  75.1
C-S   C[S] + [CH2]c1cccc(B(O)O)c1                   61.9